# Geometry (computed, gas phase, Å, at the energy minimum)

18
C4H8FN5
N 1.75 -0.02 -1.20
H -0.19 1.90 2.15
C 0.19 1.54 1.19
H -1.90 0.18 2.10
H -0.79 -0.98 1.35
N -0.91 0.95 0.44
C -0.59 0.68 -0.91
H 1.01 0.83 1.38
C -1.51 -0.17 1.15
H -2.33 -0.58 0.56
N 2.41 -1.15 -1.28
C 1.47 -2.09 -1.23
F 1.75 -3.37 -1.28
H -0.21 1.57 -1.40
H -1.46 0.29 -1.43
N 0.24 -1.65 -1.12
H 0.59 2.39 0.64
N 0.47 -0.34 -1.11
SMILES: CN(C)Cn1nnc(F)n1

30
C9H16FN3O
C 1.58 0.19 0.56
C 1.05 -1.26 -2.64
H -2.92 1.78 -0.80
H -2.47 -0.55 1.97
N -0.15 -1.52 -2.30
O 1.82 -0.65 -1.75
H 1.94 2.05 -0.51
C -0.21 -1.02 -0.99
C 0.85 -0.26 1.82
H -0.20 0.04 1.79
H 0.38 1.97 0.32
H 0.91 -1.34 1.95
H -3.36 0.89 1.42
H -3.77 -0.70 0.76
H 1.87 2.22 1.24
H -1.78 0.93 -1.85
N -1.40 -1.12 -0.27
C 3.06 -0.17 0.68
H 3.19 -1.25 0.80
C -2.54 0.80 -1.09
N -1.95 0.15 0.08
H 3.48 0.32 1.56
H -2.07 -1.65 -0.83
C 1.43 1.71 0.39
H 1.32 0.22 2.69
C 0.99 -0.51 -0.63
H -3.37 0.21 -1.51
H 3.62 0.15 -0.20
C -2.95 -0.07 1.11
F 1.62 -1.54 -3.77
SMILES: CN(C)Nc1nc(F)oc1C(C)(C)C

41
C13H18N4O5S
H -0.39 4.95 1.62
O 3.45 -2.95 1.40
C -2.63 -2.10 -2.17
C -0.46 2.72 0.06
C 1.35 1.96 1.66
H 1.72 2.08 2.67
N 1.92 -4.44 0.60
C 0.48 4.31 1.76
H -0.20 -2.70 -3.24
H -2.22 -2.99 -1.70
N -1.16 0.80 -1.44
H -1.32 -2.10 -4.49
O -0.63 2.63 3.66
N -0.92 2.46 2.49
C -0.71 -1.81 -3.63
H 2.14 0.02 1.21
H 0.03 -1.09 -3.96
N -1.59 -1.19 -2.64
H 0.84 4.42 2.78
O -1.98 1.99 2.10
H -3.27 -1.58 -1.46
C 2.45 -3.22 0.79
H -1.47 3.12 0.04
H -3.24 -2.39 -3.03
H 2.44 -5.21 0.97
S 0.51 -0.51 2.76
H -0.77 -0.12 2.66
H -1.80 1.30 -2.03
O 1.74 -2.15 0.24
C 0.33 0.29 0.13
C 0.13 2.86 1.46
H 0.15 3.34 -0.61
H 2.11 2.34 0.97
O 0.11 -3.25 -0.92
C -0.43 1.30 -0.39
H 1.14 -4.56 -0.02
C -0.91 -0.53 -1.61
C 1.16 0.47 1.35
H 1.26 4.63 1.07
C 0.58 -2.22 -0.48
C 0.02 -0.89 -0.64
SMILES: CN(C)c1[nH]c2c(c1C(=O)OC(N)=O)[C@H](S)C[C@](C)([N+](=O)[O-])C2

43
C13H19FN6O2S2
C -1.23 -3.98 2.33
C 0.55 -1.25 -1.63
C -2.13 2.84 0.41
F 3.89 1.27 -2.21
C 1.73 -1.21 -0.89
H -0.30 -2.31 2.92
H -3.15 2.49 0.56
H 2.59 -0.66 -1.24
H 2.63 -1.91 0.93
H -0.28 -4.50 2.24
H -0.97 1.20 2.22
H 2.58 2.14 -3.46
H -1.07 1.18 -2.36
H -1.83 3.40 1.30
H -1.45 -2.02 -1.75
S -1.79 -3.56 0.62
C -0.41 -2.65 0.05
H 2.94 3.40 0.25
C 2.09 2.90 -0.18
N -0.07 1.20 -2.54
H -2.10 3.50 -0.45
C 1.94 2.36 -1.43
S 0.40 -0.28 -3.10
C -1.30 0.74 1.27
H -2.82 -2.43 4.05
H -2.31 0.38 1.41
C -0.54 -1.97 -1.18
H 3.58 3.23 -2.47
C 0.03 2.03 -0.25
H -2.72 -2.00 2.47
C 2.99 2.31 -2.47
C 1.75 -1.91 0.31
H 0.78 3.02 1.47
H -0.65 -0.10 1.05
N -1.27 1.68 0.16
O 1.70 -0.15 -3.65
C 0.62 1.81 -1.47
O -0.71 -0.77 -3.85
N 0.70 -2.61 0.78
N -2.21 -2.02 3.35
N -1.08 -2.87 3.23
H -2.00 -4.66 2.68
N 0.94 2.71 0.53
SMILES: CN(C)c1[nH]cc(CF)c1NS(=O)(=O)c1ccnc(SCNN)c1

24
C7H9N7O
H -1.01 0.35 -3.77
C 1.04 0.42 -0.24
H -2.34 -0.61 -3.17
C 2.36 0.78 -0.65
H 3.19 1.02 -0.01
H -0.76 -1.37 -3.41
N 2.48 0.81 -1.95
N 0.53 0.27 1.02
O 0.62 0.33 5.33
H -1.36 -0.41 2.97
N 1.45 0.61 4.29
C 0.77 0.35 3.20
H 1.10 0.41 -3.41
C -1.27 -0.46 -3.09
N 1.24 0.46 -2.42
N 1.35 0.53 1.95
H -2.79 -0.74 -1.01
C -1.75 -0.73 -0.69
N -0.61 -0.11 4.88
N -0.96 -0.09 -1.72
C -0.53 -0.11 3.58
H -1.43 -1.76 -0.50
C 0.34 0.22 -1.44
H -1.67 -0.17 0.24
SMILES: CN(C)c1[nH]ncc1/N=N/c1cnon1